Computed positions (bohr) and forces (hartree/bohr, ±0.00018), one bond to hydrogen stretched or pressed. Atoms in the order of the SMILES, hydrogens last

molecule                 bond    relaxed length (bohr)  length (bohr)  force on H, away from its neighbour (hartree/bohr)  energy above the relaxed shape (hartree)
CS(=O)(=O)C(O)(O)CBr     C1–H10  2.052                  2.258          -0.0531                                             0.0061
CC(=O)CC[C@@H](Cl)Br     C5–H14  2.062                  2.678          -0.0868                                             0.0362
CN(C)c1cccc(C(N)=O)c1    C1–H13  2.071                  2.277          -0.0481                                             0.0055
Nc1ccc(C/C=C\CCO)cc1     C4–H17  2.047                  1.884          0.0746                                              0.0056
NCc1cc([N+](=O)[O-])no1  C2–H14  2.068                  2.276          -0.0491                                             0.0057
C#CC/C=N/C(C)=O          C7–H15  2.056                  2.263          -0.0520                                             0.0059

**CS(=O)(=O)C(O)(O)CBr**

16
positions, forces
C 3.659 0.158 -1.544 -0.0181 -0.0311 -0.0320
S 1.984 -0.155 1.318 -0.0011 -0.0020 -0.0014
O 2.154 -2.725 2.151 0.0001 0.0001 0.0004
O 2.707 1.876 2.967 0.0005 0.0005 0.0000
C -1.358 0.499 0.536 0.0004 -0.0001 -0.0001
O -2.457 1.374 2.726 0.0001 0.0007 0.0005
O -1.239 2.294 -1.382 0.0001 0.0000 0.0003
C -2.651 -1.931 -0.242 0.0000 0.0000 -0.0002
Br -6.050 -1.207 -1.412 0.0001 0.0000 0.0000
H 2.833 -1.304 -3.054 0.0195 0.0343 0.0356
H 3.507 2.090 -2.205 -0.0008 -0.0008 -0.0014
H 5.599 -0.325 -1.066 0.0000 -0.0013 -0.0012
H -1.332 2.627 3.442 -0.0004 -0.0005 -0.0003
H -2.955 2.624 -1.906 -0.0003 0.0001 -0.0001
H -2.798 -3.214 1.345 0.0000 0.0002 -0.0001
H -1.676 -2.818 -1.812 -0.0001 0.0000 0.0001

**CC(=O)CC[C@@H](Cl)Br**

16
positions, forces
C 0.959 1.305 4.408 -0.0002 0.0007 -0.0004
C 0.445 -0.366 2.165 0.0004 -0.0002 0.0005
O 1.432 -2.418 1.927 0.0006 0.0003 0.0005
C -1.372 0.667 0.211 -0.0017 -0.0065 0.0008
C -1.547 -0.920 -2.175 -0.0169 -0.0639 0.0175
C 0.911 -1.113 -3.631 -0.0034 -0.0077 0.0027
Cl 0.497 -3.037 -6.333 0.0005 0.0006 -0.0006
Br 2.136 2.206 -4.645 -0.0007 0.0008 0.0001
H 2.068 2.931 3.789 -0.0002 -0.0003 0.0000
H -0.798 2.033 5.197 0.0000 -0.0001 0.0000
H 2.006 0.268 5.832 0.0002 -0.0003 0.0003
H -0.848 2.615 -0.219 0.0004 0.0001 -0.0011
H -3.231 0.766 1.108 0.0001 0.0001 -0.0003
H -2.244 -3.426 -1.539 0.0229 0.0811 -0.0210
H -2.991 -0.156 -3.426 -0.0021 -0.0050 0.0009
H 2.417 -1.935 -2.521 0.0002 0.0002 0.0001

**CN(C)c1cccc(C(N)=O)c1**

24
positions, forces
C 3.530 3.131 2.305 0.0288 -0.0245 -0.0181
N 1.483 1.564 3.223 0.0026 0.0011 -0.0011
C 1.831 0.491 5.717 0.0008 -0.0006 -0.0007
C 0.154 0.149 1.462 -0.0008 -0.0003 -0.0005
C -1.416 -1.863 2.208 0.0000 0.0001 -0.0001
C -2.804 -3.211 0.439 0.0006 0.0004 0.0000
C -2.683 -2.621 -2.116 -0.0007 -0.0008 -0.0002
C -1.114 -0.652 -2.883 0.0004 0.0005 0.0005
C -0.818 0.107 -5.591 -0.0006 -0.0005 -0.0007
N -2.694 -0.662 -7.189 0.0006 0.0002 -0.0001
O 0.999 1.300 -6.342 0.0003 0.0003 0.0001
C 0.301 0.695 -1.127 0.0006 0.0002 0.0001
H 5.156 1.929 1.257 -0.0341 0.0259 0.0220
H 4.365 4.119 3.901 0.0012 -0.0013 -0.0009
H 2.826 4.546 0.992 0.0013 -0.0013 -0.0014
H 2.924 1.807 6.848 0.0002 0.0003 0.0003
H 0.023 0.218 6.654 -0.0004 0.0001 0.0000
H 2.827 -1.328 5.672 -0.0002 0.0004 -0.0001
H -1.556 -2.393 4.171 0.0000 0.0000 0.0001
H -3.973 -4.763 1.071 -0.0001 0.0000 0.0000
H -3.721 -3.741 -3.473 0.0002 0.0002 0.0003
H -4.391 -1.137 -6.496 -0.0003 0.0000 0.0000
H -2.624 0.044 -8.950 -0.0001 0.0000 0.0003
H 1.520 2.161 -1.849 -0.0002 -0.0002 0.0001

**Nc1ccc(C/C=C\CCO)cc1**

28
positions, forces
N -7.074 0.948 5.158 0.0006 -0.0001 -0.0003
C -4.935 1.367 3.659 -0.0006 -0.0003 0.0004
C -4.710 0.237 1.288 0.0001 0.0010 0.0015
C -2.537 0.566 -0.146 -0.0050 0.0307 0.0638
C -0.529 2.022 0.735 0.0004 0.0012 0.0021
C 1.868 2.304 -0.790 -0.0006 -0.0002 -0.0001
C 3.840 0.430 0.025 0.0003 0.0001 0.0006
C 4.992 -1.306 -1.406 0.0000 -0.0003 -0.0004
C 4.514 -1.851 -4.144 0.0008 -0.0004 0.0006
C 2.924 -4.237 -4.440 -0.0003 0.0000 -0.0010
O 0.494 -3.958 -3.354 -0.0002 0.0001 0.0003
C -0.767 3.146 3.106 0.0003 -0.0001 -0.0001
C -2.930 2.827 4.556 0.0001 0.0001 -0.0004
H -7.427 2.338 6.407 0.0000 0.0002 0.0001
H -8.635 0.513 4.165 -0.0002 0.0000 0.0000
H -6.244 -0.906 0.565 0.0000 -0.0001 -0.0002
H -2.416 -0.259 -1.835 0.0047 -0.0326 -0.0669
H 1.438 2.088 -2.790 0.0002 0.0001 -0.0001
H 2.613 4.212 -0.523 0.0000 0.0000 -0.0001
H 4.351 0.522 2.011 -0.0001 0.0000 -0.0003
H 6.356 -2.532 -0.487 -0.0001 0.0001 0.0000
H 3.546 -0.290 -5.067 -0.0003 0.0003 -0.0003
H 6.312 -2.137 -5.119 -0.0004 0.0001 0.0001
H 2.609 -4.643 -6.433 0.0002 0.0001 0.0006
H 3.914 -5.851 -3.608 0.0002 -0.0002 0.0001
H 0.728 -3.494 -1.612 0.0000 0.0001 -0.0001
H 0.760 4.298 3.836 -0.0001 0.0001 0.0000
H -3.070 3.717 6.393 -0.0001 0.0000 0.0001

**NCc1cc([N+](=O)[O-])no1**

15
positions, forces
N -4.712 -0.729 0.240 0.0006 0.0026 0.0014
C -3.219 1.434 1.045 -0.0051 0.0079 0.0415
C -0.498 0.924 0.535 -0.0007 0.0010 0.0031
C 0.724 -0.812 -0.895 -0.0005 -0.0008 -0.0006
C 3.278 -0.152 -0.501 0.0002 -0.0002 -0.0004
N 5.460 -1.405 -1.605 -0.0006 0.0003 0.0003
O 4.977 -3.170 -3.019 0.0000 -0.0003 -0.0002
O 7.551 -0.630 -1.058 0.0003 0.0001 0.0000
N 3.613 1.771 1.004 -0.0002 0.0003 0.0002
O 1.189 2.462 1.678 0.0003 -0.0001 -0.0002
H -6.561 -0.264 0.162 0.0003 0.0000 0.0000
H -4.543 -2.166 1.486 0.0003 -0.0003 -0.0001
H -3.787 3.074 -0.065 -0.0007 0.0006 0.0020
H -3.440 2.003 3.238 0.0056 -0.0114 -0.0474
H -0.050 -2.291 -2.044 0.0003 0.0004 0.0003

**C#CC/C=N/C(C)=O**

15
positions, forces
C 2.666 -5.654 -2.834 0.0001 0.0000 -0.0001
C 0.829 -4.622 -1.973 0.0004 -0.0002 -0.0002
C -1.351 -3.315 -0.893 -0.0001 -0.0003 0.0006
C -0.548 -1.106 0.692 0.0001 -0.0001 0.0002
N -1.467 1.079 0.329 0.0000 0.0000 -0.0001
C -0.662 2.997 2.027 -0.0021 0.0009 -0.0017
C 0.161 5.373 0.721 -0.0360 0.0184 -0.0219
O -0.756 2.736 4.291 0.0003 0.0002 0.0006
H 4.270 -6.576 -3.611 -0.0002 0.0001 0.0002
H -2.397 -4.629 0.311 0.0001 0.0001 -0.0002
H -2.619 -2.654 -2.368 -0.0002 0.0001 -0.0003
H 0.841 -1.463 2.175 0.0001 -0.0002 -0.0001
H 1.585 4.936 -0.699 -0.0016 0.0008 -0.0011
H 0.899 6.703 2.095 -0.0016 0.0008 -0.0006
H -1.613 6.269 -0.361 0.0407 -0.0207 0.0248